## Geometry of N#CC[SiH2]c1ccc(F)cc1, C8H8FNSi, calculated (gas phase, Å, at the energy minimum)

Rotational constants (GHz): 1.896, 0.531, 0.445

19
C8H8FNSi
N 0.07 -2.87 -2.14
C 0.27 -1.77 -2.42
C 0.57 -0.37 -2.70
Si 1.42 0.43 -1.21
C 0.33 0.36 0.28
C 0.07 -0.86 0.93
C -0.78 -0.92 2.03
C -1.37 0.25 2.47
F -2.19 0.19 3.53
C -1.14 1.47 1.87
C -0.29 1.51 0.77
H -0.36 0.15 -2.92
H 1.21 -0.31 -3.58
H 2.69 -0.29 -1.00
H 1.68 1.84 -1.56
H 0.52 -1.78 0.57
H -0.99 -1.86 2.53
H -1.62 2.36 2.26
H -0.10 2.47 0.30